Bond dissociation enthalpies (calculated, isolated molecules, 298.15 K, from a machine-learned potential, ±2 kJ/mol)

CC(=O)CC=Cc1cccc([SiH3])c1

{"bond": "C-C", "radicals_formed": "[CH3] + O=[C]CC=Cc1cccc([SiH3])c1", "bond_dissociation_enthalpy_kj_per_mol": 353}
{"bond": "C-C", "radicals_formed": "C[C]=O + [CH2]C=Cc1cccc([SiH3])c1", "bond_dissociation_enthalpy_kj_per_mol": 268}
{"bond": "C-C", "radicals_formed": "[CH2]C(C)=O + [CH]=Cc1cccc([SiH3])c1", "bond_dissociation_enthalpy_kj_per_mol": 398}
{"bond": "C-C", "radicals_formed": "[CH]=CCC(C)=O + [SiH3]c1c[c]ccc1", "bond_dissociation_enthalpy_kj_per_mol": 487}
{"bond": "C-Si", "radicals_formed": "CC(=O)CC=Cc1c[c]ccc1 + [SiH3]", "bond_dissociation_enthalpy_kj_per_mol": 409}
{"bond": "C-H", "radicals_formed": "[CH2]C(=O)CC=Cc1cccc([SiH3])c1 + [H]", "bond_dissociation_enthalpy_kj_per_mol": 403}
{"bond": "C-H", "radicals_formed": "CC(=O)[CH]C=Cc1cccc([SiH3])c1 + [H]", "bond_dissociation_enthalpy_kj_per_mol": 320}
{"bond": "C-H", "radicals_formed": "CC(=O)C[C]=Cc1cccc([SiH3])c1 + [H]", "bond_dissociation_enthalpy_kj_per_mol": 457}
{"bond": "C-H", "radicals_formed": "CC(=O)CC=[C]c1cccc([SiH3])c1 + [H]", "bond_dissociation_enthalpy_kj_per_mol": 436}
{"bond": "C-H", "radicals_formed": "CC(=O)CC=Cc1[c]ccc([SiH3])c1 + [H]", "bond_dissociation_enthalpy_kj_per_mol": 469}
{"bond": "C-H", "radicals_formed": "CC(=O)CC=Cc1c[c]cc([SiH3])c1 + [H]", "bond_dissociation_enthalpy_kj_per_mol": 470}
{"bond": "C-H", "radicals_formed": "CC(=O)CC=Cc1cc[c]c([SiH3])c1 + [H]", "bond_dissociation_enthalpy_kj_per_mol": 468}
{"bond": "Si-H", "radicals_formed": "CC(=O)CC=Cc1cccc([SiH2])c1 + [H]", "bond_dissociation_enthalpy_kj_per_mol": 378}
{"bond": "C-H", "radicals_formed": "CC(=O)CC=Cc1[c]c([SiH3])ccc1 + [H]", "bond_dissociation_enthalpy_kj_per_mol": 466}

CC1C=C1

{"bond": "C-C", "radicals_formed": "[CH3] + [CH]1C=C1", "bond_dissociation_enthalpy_kj_per_mol": 378}
{"bond": "C-H", "radicals_formed": "[CH2]C1C=C1 + [H]", "bond_dissociation_enthalpy_kj_per_mol": 405}
{"bond": "C-H", "radicals_formed": "C[C]1C=C1 + [H]", "bond_dissociation_enthalpy_kj_per_mol": 414}
{"bond": "C-H", "radicals_formed": "CC1[C]=C1 + [H]", "bond_dissociation_enthalpy_kj_per_mol": 449}

CC(=C[Si](C)(C)C)C1CC1

{"bond": "C-C", "radicals_formed": "[CH3] + C[Si](C)(C)C=[C]C1CC1", "bond_dissociation_enthalpy_kj_per_mol": 396}
{"bond": "C-Si", "radicals_formed": "[CH]=C(C)C1CC1 + C[Si](C)C", "bond_dissociation_enthalpy_kj_per_mol": 426}
{"bond": "C-Si", "radicals_formed": "CC(=C[Si](C)C)C1CC1 + [CH3]", "bond_dissociation_enthalpy_kj_per_mol": 379}
{"bond": "C-C", "radicals_formed": "C[C]=C[Si](C)(C)C + [CH]1CC1", "bond_dissociation_enthalpy_kj_per_mol": 437}
{"bond": "C-H", "radicals_formed": "[CH2]C(=C[Si](C)(C)C)C1CC1 + [H]", "bond_dissociation_enthalpy_kj_per_mol": 367}
{"bond": "C-H", "radicals_formed": "CC(=[C][Si](C)(C)C)C1CC1 + [H]", "bond_dissociation_enthalpy_kj_per_mol": 426}
{"bond": "C-H", "radicals_formed": "[CH2][Si](C)(C)C=C(C)C1CC1 + [H]", "bond_dissociation_enthalpy_kj_per_mol": 422}
{"bond": "C-H", "radicals_formed": "CC(=C[Si](C)(C)C)[C]1CC1 + [H]", "bond_dissociation_enthalpy_kj_per_mol": 397}
{"bond": "C-H", "radicals_formed": "CC(=C[Si](C)(C)C)C1[CH]C1 + [H]", "bond_dissociation_enthalpy_kj_per_mol": 453}

CC(C)(C)c1cc2ccccc2o1

{"bond": "C-C", "radicals_formed": "[CH3] + C[C](C)c1cc2ccccc2o1", "bond_dissociation_enthalpy_kj_per_mol": 305}
{"bond": "C-C", "radicals_formed": "C[C](C)C + [c]1cc2ccccc2o1", "bond_dissociation_enthalpy_kj_per_mol": 461}
{"bond": "C-H", "radicals_formed": "[CH2]C(C)(C)c1cc2ccccc2o1 + [H]", "bond_dissociation_enthalpy_kj_per_mol": 430}
{"bond": "C-H", "radicals_formed": "CC(C)(C)c1[c]c2ccccc2o1 + [H]", "bond_dissociation_enthalpy_kj_per_mol": 501}
{"bond": "C-H", "radicals_formed": "CC(C)(C)c1cc2[c]cccc2o1 + [H]", "bond_dissociation_enthalpy_kj_per_mol": 474}
{"bond": "C-H", "radicals_formed": "CC(C)(C)c1cc2c[c]ccc2o1 + [H]", "bond_dissociation_enthalpy_kj_per_mol": 473}
{"bond": "C-H", "radicals_formed": "CC(C)(C)c1cc2cc[c]cc2o1 + [H]", "bond_dissociation_enthalpy_kj_per_mol": 473}
{"bond": "C-H", "radicals_formed": "CC(C)(C)c1cc2ccc[c]c2o1 + [H]", "bond_dissociation_enthalpy_kj_per_mol": 480}

NNC1CCNCN1

{"bond": "N-N", "radicals_formed": "[NH2] + [NH]C1CCNCN1", "bond_dissociation_enthalpy_kj_per_mol": 279}
{"bond": "C-N", "radicals_formed": "[NH]N + [CH]1CCNCN1", "bond_dissociation_enthalpy_kj_per_mol": 272}
{"bond": "N-H", "radicals_formed": "[NH]NC1CCNCN1 + [H]", "bond_dissociation_enthalpy_kj_per_mol": 346}
{"bond": "N-H", "radicals_formed": "N[N]C1CCNCN1 + [H]", "bond_dissociation_enthalpy_kj_per_mol": 334}
{"bond": "C-H", "radicals_formed": "NN[C]1CCNCN1 + [H]", "bond_dissociation_enthalpy_kj_per_mol": 383}
{"bond": "C-H", "radicals_formed": "NNC1[CH]CNCN1 + [H]", "bond_dissociation_enthalpy_kj_per_mol": 425}
{"bond": "C-H", "radicals_formed": "NNC1C[CH]NCN1 + [H]", "bond_dissociation_enthalpy_kj_per_mol": 385}
{"bond": "N-H", "radicals_formed": "NNC1CC[N]CN1 + [H]", "bond_dissociation_enthalpy_kj_per_mol": 404}
{"bond": "C-H", "radicals_formed": "NNC1CCN[CH]N1 + [H]", "bond_dissociation_enthalpy_kj_per_mol": 382}
{"bond": "N-H", "radicals_formed": "NNC1CCNC[N]1 + [H]", "bond_dissociation_enthalpy_kj_per_mol": 402}

CC(C)(C)c1cc(-c2ccccc2)ccc1S

{"bond": "C-C", "radicals_formed": "[CH3] + C[C](C)c1cc(-c2ccccc2)ccc1S", "bond_dissociation_enthalpy_kj_per_mol": 318}
{"bond": "C-C", "radicals_formed": "C[C](C)C + Sc1[c]cc(-c2ccccc2)cc1", "bond_dissociation_enthalpy_kj_per_mol": 397}
{"bond": "C-C", "radicals_formed": "CC(C)(C)c1c[c]ccc1S + [c]1ccccc1", "bond_dissociation_enthalpy_kj_per_mol": 497}
{"bond": "C-S", "radicals_formed": "CC(C)(C)c1[c]ccc(-c2ccccc2)c1 + [SH]", "bond_dissociation_enthalpy_kj_per_mol": 347}
{"bond": "C-H", "radicals_formed": "[CH2]C(C)(C)c1cc(-c2ccccc2)ccc1S + [H]", "bond_dissociation_enthalpy_kj_per_mol": 416}
{"bond": "C-H", "radicals_formed": "CC(C)(C)c1[c]c(-c2ccccc2)ccc1S + [H]", "bond_dissociation_enthalpy_kj_per_mol": 459}
{"bond": "C-H", "radicals_formed": "CC(C)(C)c1cc(-c2[c]cccc2)ccc1S + [H]", "bond_dissociation_enthalpy_kj_per_mol": 470}
{"bond": "C-H", "radicals_formed": "CC(C)(C)c1cc(-c2c[c]ccc2)ccc1S + [H]", "bond_dissociation_enthalpy_kj_per_mol": 471}
{"bond": "C-H", "radicals_formed": "CC(C)(C)c1cc(-c2cc[c]cc2)ccc1S + [H]", "bond_dissociation_enthalpy_kj_per_mol": 473}
{"bond": "C-H", "radicals_formed": "CC(C)(C)c1cc(-c2ccccc2)[c]cc1S + [H]", "bond_dissociation_enthalpy_kj_per_mol": 472}
{"bond": "C-H", "radicals_formed": "CC(C)(C)c1cc(-c2ccccc2)c[c]c1S + [H]", "bond_dissociation_enthalpy_kj_per_mol": 467}
{"bond": "S-H", "radicals_formed": "CC(C)(C)c1cc(-c2ccccc2)ccc1[S] + [H]", "bond_dissociation_enthalpy_kj_per_mol": 332}

CC(=O)COC(=O)C(N)Br

{"bond": "C-C", "radicals_formed": "[CH3] + NC(Br)C(=O)OC[C]=O", "bond_dissociation_enthalpy_kj_per_mol": 361}
{"bond": "C-C", "radicals_formed": "C[C]=O + [CH2]OC(=O)C(N)Br", "bond_dissociation_enthalpy_kj_per_mol": 342}
{"bond": "C-O", "radicals_formed": "[CH2]C(C)=O + NC(Br)C([O])=O", "bond_dissociation_enthalpy_kj_per_mol": 356}
{"bond": "C-O", "radicals_formed": "CC(=O)C[O] + NC(Br)[C]=O", "bond_dissociation_enthalpy_kj_per_mol": 420}
{"bond": "C-C", "radicals_formed": "CC(=O)CO[C]=O + N[CH]Br", "bond_dissociation_enthalpy_kj_per_mol": 376}
{"bond": "C-N", "radicals_formed": "CC(=O)COC(=O)[CH]Br + [NH2]", "bond_dissociation_enthalpy_kj_per_mol": 356}
{"bond": "C-Br", "radicals_formed": "CC(=O)COC(=O)[CH]N + [Br]", "bond_dissociation_enthalpy_kj_per_mol": 221}
{"bond": "C-H", "radicals_formed": "[CH2]C(=O)COC(=O)C(N)Br + [H]", "bond_dissociation_enthalpy_kj_per_mol": 400}
{"bond": "C-H", "radicals_formed": "CC(=O)[CH]OC(=O)C(N)Br + [H]", "bond_dissociation_enthalpy_kj_per_mol": 384}
{"bond": "C-H", "radicals_formed": "CC(=O)COC(=O)[C](N)Br + [H]", "bond_dissociation_enthalpy_kj_per_mol": 359}
{"bond": "N-H", "radicals_formed": "CC(=O)COC(=O)C([NH])Br + [H]", "bond_dissociation_enthalpy_kj_per_mol": 437}

CC(C)c1cccnc1Cl

{"bond": "C-C", "radicals_formed": "[CH3] + C[CH]c1cccnc1Cl", "bond_dissociation_enthalpy_kj_per_mol": 317}
{"bond": "C-C", "radicals_formed": "C[CH]C + Clc1[c]cccn1", "bond_dissociation_enthalpy_kj_per_mol": 428}
{"bond": "C-Cl", "radicals_formed": "CC(C)c1[c]nccc1 + [Cl]", "bond_dissociation_enthalpy_kj_per_mol": 382}
{"bond": "C-H", "radicals_formed": "[CH2]C(C)c1cccnc1Cl + [H]", "bond_dissociation_enthalpy_kj_per_mol": 422}
{"bond": "C-H", "radicals_formed": "C[C](C)c1cccnc1Cl + [H]", "bond_dissociation_enthalpy_kj_per_mol": 378}
{"bond": "C-H", "radicals_formed": "CC(C)c1[c]ccnc1Cl + [H]", "bond_dissociation_enthalpy_kj_per_mol": 467}
{"bond": "C-H", "radicals_formed": "CC(C)c1c[c]cnc1Cl + [H]", "bond_dissociation_enthalpy_kj_per_mol": 476}
{"bond": "C-H", "radicals_formed": "CC(C)c1cc[c]nc1Cl + [H]", "bond_dissociation_enthalpy_kj_per_mol": 453}